Computed geometry (isolated molecules, Å, at the energy minimum)

40
C16H24
H -1.650 4.161 -1.649
C -0.019 1.478 -0.351
C 1.588 -0.405 0.053
C 2.783 -2.445 -0.934
H -3.829 3.382 2.368
C -4.503 0.982 1.147
C -3.181 1.394 1.792
H 2.946 -1.555 -2.904
C -1.463 3.304 -1.016
H 4.878 -2.394 -1.496
H 0.819 -3.028 -0.198
H 3.558 -0.444 -0.742
H -4.354 0.179 0.426
H 4.158 -4.006 -1.544
C 2.890 -1.103 -0.182
C -3.405 2.491 2.832
H -4.100 2.152 3.601
C 2.269 -2.209 -2.351
H 2.196 -3.154 -2.892
H 0.898 -0.883 0.739
H -5.208 0.641 1.904
C -2.403 2.923 -0.071
H 3.369 -1.298 0.783
H 1.841 -4.375 -0.687
C -0.277 2.589 -1.155
C 1.241 0.746 -0.534
C -0.980 1.112 0.601
H 1.284 -1.744 -2.340
H 2.159 -3.540 0.836
H 1.943 1.201 -1.227
H -2.470 2.774 3.312
H 0.454 2.890 -1.894
H 4.558 -3.263 0.008
C -2.168 1.816 0.753
H -3.320 3.487 0.030
C 1.843 -3.399 -0.200
H -2.769 0.521 2.306
C 4.177 -3.064 -0.995
H -0.798 0.263 1.247
H -4.956 1.824 0.622

Structure: CC(C)c1cccc(/C=C/CC(C)(C)C)c1

40
C16H24
C 2.123 2.484 -0.745
H 0.863 -1.357 1.598
H -1.402 -2.136 4.431
C -0.999 -1.910 -0.909
H -2.952 -0.434 3.314
H 3.129 0.710 -3.551
C -0.954 -0.962 2.672
C -0.737 -2.091 0.393
H -2.464 0.321 1.792
C -1.681 -0.268 -2.639
C -0.731 -0.702 -1.708
H 1.273 3.116 -0.488
H 3.035 3.071 -0.641
H 4.122 1.671 -2.447
C -0.307 0.151 3.492
H -0.824 0.276 4.445
H -2.601 -0.825 -2.758
H -0.100 2.484 -3.826
C -0.896 -2.261 3.472
C -1.455 0.874 -3.392
H -0.347 1.101 2.958
H -0.996 -3.057 0.811
C -2.407 -0.595 2.383
H 1.953 2.786 -2.853
H -2.912 -1.384 1.825
H -2.200 1.209 -4.101
C 3.206 1.086 -2.532
H 3.293 0.229 -1.863
H -1.382 -3.085 2.950
H -0.138 -0.105 0.880
C 1.991 1.937 -2.166
H -1.483 -2.722 -1.442
H 2.165 1.668 -0.022
H 1.218 -0.346 -0.906
C -0.171 -1.089 1.351
C 0.459 0.017 -1.586
C -0.272 1.593 -3.236
H 0.138 -2.548 3.673
C 0.701 1.168 -2.336
H 0.739 -0.077 3.703

Structure: CC(C)c1cccc(/C=C\CC(C)(C)C)c1

31
C13H15F3
H 4.081 -0.346 -1.045
C 0.153 -0.288 -0.201
C -3.612 0.943 1.985
H -2.800 1.459 -0.512
F -2.596 1.232 4.094
C -2.063 0.885 0.040
C 1.307 -0.571 -0.921
C -2.334 0.562 1.308
H 2.998 -2.401 -2.205
H 2.000 -1.830 0.622
H -1.423 1.768 -2.378
C 0.487 0.841 -2.706
C 2.608 -2.699 -1.231
H -4.145 0.064 2.351
H 0.617 1.281 -3.685
C 3.672 -0.718 -0.105
H 2.355 -0.200 -2.767
C -0.843 0.557 -0.706
H 3.513 0.135 0.554
H -4.270 1.483 1.307
F -4.539 2.118 3.797
C -0.662 1.114 -1.972
C -3.384 1.826 3.186
H 0.028 -0.744 0.773
C 1.465 0.007 -2.186
H -1.620 0.007 1.903
C 2.369 -1.478 -0.345
F -2.806 2.984 2.858
H 1.686 -3.254 -1.393
H 3.337 -3.367 -0.770
H 4.417 -1.371 0.350

Structure: CC(C)c1cccc(/C=C/CC(F)(F)F)c1